# Vibrations of O=C[C@H](CCF)C1CCC1, C8H13FO, calculated (isolated molecules, harmonic)

Harmonic vibrations (cm^-1): 48, 69, 84, 117, 143, 164, 211, 302, 315, 376, 400, 486, 616, 692, 771, 790, 832, 889, 912, 939, 941, 959, 982, 1005, 1048, 1064, 1107, 1130, 1157, 1173, 1205, 1224, 1244, 1260, 1267, 1271, 1284, 1295, 1303, 1366, 1381, 1400, 1422, 1431, 1469, 1483, 1491, 1518, 1530, 1771, 2928, 3018, 3041, 3048, 3053, 3058, 3072, 3073, 3098, 3116, 3121, 3134, 3137
Zero-point energy: 522 kJ/mol
Entropy at 298.15 K (vibrations below 60 cm^-1 counted as 60): 428.1 J/(mol K)
Rotational constants (GHz): 1.926, 0.812, 0.643